# Enthalpies of isomers (calculated, isolated molecules, 298.15 K)

## C6H14Si (±0.17 kcal/mol)

isomer	enthalpy above the lowest of these (kcal/mol)
C[C@@H]1CC[C@H]([SiH3])C1	0.0
C[C@@H]1CC[C@@H]([SiH3])C1	0.2

## C8H10ClN (±0.5 kcal/mol)

isomer	enthalpy above the lowest of these (kcal/mol)
CC(C)c1cccc(Cl)n1	0.0
CC(C)c1ccc(Cl)nc1	2.6
CC(C)c1cnccc1Cl	4.4
CC(C)c1ccncc1Cl	4.7
CC(C)c1cncc(Cl)c1	4.7
NCc1ccc(CCl)cc1	5.3
CN(C)c1cccc(Cl)c1	13.3
CN(C)c1ccc(Cl)cc1	14.0
C=C(C)c1ccc(CCl)[nH]1	15.5
CN(C)c1ccccc1Cl	15.8
C=CCc1ccc(CCl)[nH]1	20.0
Clc1ccc(C2CCC2)[nH]1	28.1

## C7H13NO2S (±0.2 kcal/mol)

isomer	enthalpy above the lowest of these (kcal/mol)
CO/C(CSC)=N/CC(C)=O	0.0
CO/C(CSC)=N\CC(C)=O	2.6

## C7H12Cl2 (±0.19 kcal/mol)

isomer	enthalpy above the lowest of these (kcal/mol)
ClC[C@H]1CC[C@H](Cl)CC1	0.0
ClC[C@H]1CC[C@@H](Cl)CC1	0.0

## C11H8N2O3S (±0.7 kcal/mol)

isomer	enthalpy above the lowest of these (kcal/mol)
O=C(Oc1cccc(/C=N/O)c1)c1cncs1	0.0
O=S(=O)(c1cc2ccccc2[nH]1)c1ccno1	14.6
CSc1cc(C(=O)c2cnccc2C=O)on1	15.2

## C11H15OP (±0.2 kcal/mol)

isomer	enthalpy above the lowest of these (kcal/mol)
C/C(=C\P(C)C)Oc1ccccc1	0.0
C/C(=C/P(C)C)Oc1ccccc1	0.3

## C11H11BrN2 (±0.6 kcal/mol)

isomer	enthalpy above the lowest of these (kcal/mol)
CN(C)c1ccc2ccc(Br)cc2n1	0.0
CN(C)c1ccc2ccc(Br)nc2c1	5.2
CN(/C=C/c1ccc(C#N)cc1)CBr	18.3

## C5H11O2P (±0.18 kcal/mol)

isomer	enthalpy above the lowest of these (kcal/mol)
COC[P@@](C)[C@@H]1CO1	0.0
COC[P@@](C)[C@H]1CO1	0.1